Relaxed molecules, calculated positions (Å). Atoms in the order of the SMILES, hydrogens last

{"atoms": ["C", "O", "C", "C", "C", "C", "C", "C", "C", "C", "C", "C", "C", "C", "C", "C", "H", "H", "H", "H", "H", "H", "H", "H", "H", "H", "H", "H", "H", "H", "H", "H", "H", "H"],
 "positions": [[4.145, -5.075, -1.197], [3.681, -5.202, -2.523], [3.344, -3.95, -3.096], [2.125, -3.34, -2.481], [2.114, -2.136, -1.89], [0.939, -1.528, -1.305], [0.946, -0.313, -0.719], [-0.219, 0.304, -0.134], [-0.189, 1.518, 0.452], [-1.312, 2.222, 1.065], [-2.597, 1.672, 1.177], [-3.626, 2.387, 1.763], [-3.423, 3.677, 2.266], [-4.556, 4.444, 2.884], [-2.148, 4.222, 2.16], [-1.111, 3.508, 1.572], [5.026, -4.426, -1.153], [3.379, -4.667, -0.535], [4.418, -6.071, -0.861], [4.19, -3.256, -3.012], [3.175, -4.157, -4.152], [1.214, -3.929, -2.522], [3.036, -1.563, -1.845], [0.013, -2.091, -1.349], [1.875, 0.248, -0.68], [-1.145, -0.257, -0.184], [0.759, 2.046, 0.475], [-2.795, 0.676, 0.806], [-4.61, 1.939, 1.838], [-4.201, 5.365, 3.343], [-5.302, 4.709, 2.134], [-5.057, 3.853, 3.65], [-1.961, 5.216, 2.546], [-0.126, 3.952, 1.502]]}

Bonds of each atom but hydrogen, with their lengths:
C1: O2 1.411, H17 1.095, H18 1.092, H19 1.086
O2: C1 1.411, C3 1.418
C3: O2 1.418, C4 1.495, H20 1.097, H21 1.089
C4: C3 1.495, C5 1.341, H22 1.086
C5: C4 1.341, C6 1.447, H23 1.086
C6: C5 1.447, C7 1.349, H24 1.085
C7: C6 1.349, C8 1.442, H25 1.086
C8: C7 1.442, C9 1.348, H26 1.084
C9: C8 1.348, C10 1.460, H27 1.085
C10: C9 1.460, C11 1.402, C16 1.397
C11: C10 1.402, C12 1.383, H28 1.081
C12: C11 1.383, C13 1.399, H29 1.084
C13: C12 1.399, C14 1.501, C15 1.391
C14: C13 1.501, H30 1.089, H31 1.091, H32 1.090
C15: C13 1.391, C16 1.390, H33 1.083
C16: C10 1.397, C15 1.390, H34 1.083

Double bonds: C4=C5, C6=C7, C8=C9
Aromatic bonds: C10:C11, C10:C16, C11:C12, C12:C13, C13:C15, C15:C16

SMILES: COC/C=C/C=C/C=C/c1ccc(C)cc1


{"atoms": ["C", "O", "C", "C", "C", "O", "O", "C", "C", "C", "Cl", "H", "H", "H", "H", "H", "H", "H", "H", "H", "H", "H"],
 "positions": [[1.549, 2.783, 0.334], [0.645, 1.768, -0.051], [0.367, 0.894, 1.021], [-0.617, -0.141, 0.531], [-0.995, -1.113, 1.637], [-1.138, -0.872, 2.8], [-1.147, -2.353, 1.12], [-0.937, -2.331, -0.301], [-0.126, -1.067, -0.578], [-0.323, -0.508, -1.966], [0.183, -1.698, -3.203], [1.714, 3.414, -0.534], [1.139, 3.384, 1.149], [2.503, 2.354, 0.655], [1.289, 0.405, 1.362], [-0.058, 1.437, 1.87], [-1.537, 0.364, 0.218], [-0.428, -3.248, -0.576], [-1.909, -2.296, -0.799], [0.934, -1.278, -0.422], [-1.371, -0.287, -2.155], [0.27, 0.388, -2.114]]}

Bonds of each atom but hydrogen, with their lengths:
C1: O2 1.413, H12 1.086, H13 1.092, H14 1.094
O2: C1 1.413, C3 1.411
C3: O2 1.411, C4 1.510, H15 1.098, H16 1.094
C4: C3 1.510, C5 1.520, C9 1.526, H17 1.095
C5: C4 1.520, O6 1.196, O7 1.352
O6: C5 1.196
O7: C5 1.352, C8 1.437
C8: O7 1.437, C9 1.527, H18 1.084, H19 1.093
C9: C4 1.526, C8 1.527, C10 1.509, H20 1.092
C10: C9 1.509, Cl11 1.789, H21 1.088, H22 1.085
Cl11: C10 1.789

Double bond: C5=O6

SMILES: COC[C@@H]1C(=O)OC[C@H]1CCl


{"atoms": ["C", "C", "O", "C", "C", "O", "C", "C", "C", "O", "O", "H", "H", "H", "H", "H", "H", "H", "H", "H", "H"],
 "positions": [[-3.404, 0.024, 1.469], [-2.48, -0.204, 0.305], [-2.903, -0.429, -0.811], [-0.996, -0.124, 0.587], [-0.146, -0.489, -0.627], [-0.378, 0.401, -1.695], [1.299, -0.464, -0.263], [2.208, 0.312, -0.853], [3.61, 0.267, -0.395], [4.045, -0.416, 0.499], [4.389, 1.107, -1.107], [-3.228, 1.017, 1.884], [-4.436, -0.065, 1.147], [-3.194, -0.697, 2.259], [-0.765, -0.772, 1.435], [-0.761, 0.897, 0.901], [-0.406, -1.512, -0.927], [-1.299, 0.272, -1.943], [1.615, -1.115, 0.545], [1.951, 0.975, -1.664], [5.28, 1.015, -0.747]]}

Bonds of each atom but hydrogen, with their lengths:
C1: C2 1.504, H12 1.091, H13 1.085, H14 1.090
C2: C1 1.504, O3 1.214, C4 1.513
O3: C2 1.214
C4: C2 1.513, C5 1.526, H15 1.092, H16 1.094
C5: C4 1.526, O6 1.409, C7 1.490, H17 1.097
O6: C5 1.409, H18 0.962
C7: C5 1.490, C8 1.333, H19 1.085
C8: C7 1.333, C9 1.476, H20 1.079
C9: C8 1.476, O10 1.206, O11 1.349
O10: C9 1.206
O11: C9 1.349, H21 0.965

Double bonds: C2=O3, C7=C8, C9=O10

SMILES: CC(=O)C[C@@H](O)/C=C/C(=O)O


{"atoms": ["C", "C", "C", "C", "C", "C", "C", "C", "C", "C", "C", "O", "C", "H", "H", "H", "H", "H", "H", "H", "H", "H", "H", "H", "H"],
 "positions": [[3.91, -3.012, -2.208], [2.732, -2.422, -1.581], [1.758, -1.936, -1.056], [0.61, -1.36, -0.427], [-0.102, -2.08, 0.54], [-1.219, -1.516, 1.138], [-1.63, -0.233, 0.797], [-0.92, 0.511, -0.151], [-1.319, 1.874, -0.538], [-1.784, 2.835, 0.271], [-1.915, 2.78, 1.762], [-1.48, 3.999, 2.353], [0.186, -0.074, -0.768], [4.67, -3.236, -1.462], [3.651, -3.939, -2.718], [4.34, -2.331, -2.939], [0.219, -3.078, 0.801], [-1.78, -2.081, 1.869], [-2.523, 0.182, 1.242], [-1.204, 2.113, -1.589], [-2.053, 3.79, -0.164], [-1.365, 1.932, 2.172], [-2.959, 2.678, 2.058], [-0.559, 4.124, 2.116], [0.737, 0.479, -1.518]]}

Bonds of each atom but hydrogen, with their lengths:
C1: C2 1.459, H14 1.088, H15 1.089, H16 1.088
C2: C1 1.459, C3 1.209
C3: C2 1.209, C4 1.430
C4: C3 1.430, C5 1.400, C13 1.396
C5: C4 1.400, C6 1.387, H17 1.080
C6: C5 1.387, C7 1.390, H18 1.081
C7: C6 1.390, C8 1.399, H19 1.081
C8: C7 1.399, C9 1.472, C13 1.395
C9: C8 1.472, C10 1.339, H20 1.084
C10: C9 1.339, C11 1.498, H21 1.083
C11: C10 1.498, O12 1.423, H22 1.091, H23 1.090
O12: C11 1.423, H24 0.959
C13: C4 1.396, C8 1.395, H25 1.083

Double bond: C9=C10
Triple bond: C2#C3
Aromatic bonds: C4:C5, C4:C13, C5:C6, C6:C7, C7:C8, C8:C13

SMILES: CC#Cc1cccc(/C=C\CO)c1


{"atoms": ["C", "O", "C", "O", "C", "N", "C", "C", "C", "C", "F", "F", "N", "H", "H", "H", "H", "H", "H"],
 "positions": [[-1.593, -0.16, 3.624], [-1.408, -0.396, 2.223], [-0.407, 0.302, 1.687], [0.306, 1.057, 2.288], [-0.268, 0.03, 0.208], [-1.319, -0.46, -0.44], [-1.161, -0.653, -1.753], [0.028, -0.375, -2.405], [1.056, 0.124, -1.616], [2.396, 0.468, -2.206], [2.247, 1.448, -3.132], [2.901, -0.611, -2.856], [0.923, 0.339, -0.312], [-0.694, -0.428, 4.173], [-2.425, -0.791, 3.914], [-1.821, 0.887, 3.802], [-2.017, -1.042, -2.286], [0.155, -0.536, -3.464], [3.1, 0.796, -1.446]]}

Bonds of each atom but hydrogen, with their lengths:
C1: O2 1.433, H14 1.087, H15 1.084, H16 1.086
O2: C1 1.433, C3 1.333
C3: O2 1.333, O4 1.200, C5 1.510
O4: C3 1.200
C5: C3 1.510, N6 1.328, N13 1.336
N6: C5 1.328, C7 1.336
C7: N6 1.336, C8 1.384, H17 1.081
C8: C7 1.384, C9 1.389, H18 1.079
C9: C8 1.389, C10 1.504, N13 1.328
C10: C9 1.504, F11 1.356, F12 1.357, H19 1.087
F11: C10 1.356
F12: C10 1.357
N13: C5 1.336, C9 1.328

Double bond: C3=O4
Aromatic bonds: C5:N6, C5:N13, N6:C7, C7:C8, C8:C9, C9:N13

SMILES: COC(=O)c1nccc(C(F)F)n1


{"atoms": ["C", "N", "C", "C", "C", "N", "C", "C", "N", "H", "H", "H", "H", "H", "H", "H"],
 "positions": [[-1.201, -0.575, -1.489], [-0.148, -0.522, -0.486], [-0.503, -0.813, 0.803], [0.118, -0.557, 1.977], [1.349, 0.127, 2.16], [2.365, 0.662, 2.329], [0.887, 0.449, -0.767], [0.399, 1.832, -0.598], [-0.047, 2.892, -0.483], [-1.772, 0.356, -1.529], [-0.756, -0.757, -2.465], [-1.876, -1.395, -1.259], [-1.424, -1.376, 0.864], [-0.347, -0.94, 2.871], [1.75, 0.294, -0.128], [1.207, 0.323, -1.8]]}

Bonds of each atom but hydrogen, with their lengths:
C1: N2 1.455, H10 1.093, H11 1.088, H12 1.087
N2: C1 1.455, C3 1.368, C7 1.447
C3: N2 1.368, C4 1.353, H13 1.081
C4: C3 1.353, C5 1.420, H14 1.078
C5: C4 1.420, N6 1.161
N6: C5 1.161
C7: N2 1.447, C8 1.476, H15 1.085, H16 1.089
C8: C7 1.476, N9 1.156
N9: C8 1.156

Double bond: C3=C4
Triple bonds: C5#N6, C8#N9

SMILES: CN(/C=C\C#N)CC#N